# Tautomeric equilibria, computed (isolated molecules, 298.15 K, machine-learned potential, ±0.6 kcal/mol)

tautomer A,tautomer B,ΔH (A to B) (kcal/mol),ΔG (A to B) (kcal/mol),B at equilibrium (%)
CC(=O)NN1CCC(c2ccccc2)CC1,C=C(O)NN1CCC(c2ccccc2)CC1,21.3,22.1,<1
CC(=O)NN1CCC(c2ccccc2)CC1,CC(O)=NN1CCC(c2ccccc2)CC1,5.7,6.5,<1
CC(=O)OC1CCN(Br)CC1,C=C(O)OC1CCN(Br)CC1,26.4,27.1,<1
CC(=O)OC1CCN(C(C)(C)C)CC1,C=C(O)OC1CCN(C(C)(C)C)CC1,26.4,27.2,<1
CC(=O)OC1CCN(C(C)C)CC1,C=C(O)OC1CCN(C(C)C)CC1,26.4,27.1,<1
CC(=O)OC1CCN(C(N)=O)CC1,C=C(O)OC1CCN(C(N)=O)CC1,27.3,27.7,<1
CC(=O)OC1CCN(C(N)=O)CC1,C=C(O)OC1CCN(C(=N)O)CC1,42.0,42.5,<1
CC(=O)OC1CCN(C(N)=O)CC1,CC(=O)OC1CCN(C(=N)O)CC1,15.4,15.2,<1
CC(=O)OC1CCN(C)CC1,C=C(O)OC1CCN(C)CC1,26.4,27.1,<1
CC(=O)OC1CCN(C2CC2)CC1,C=C(O)OC1CCN(C2CC2)CC1,29.1,29.6,<1
CC(=O)OC1CCN(CN)CC1,C=C(O)OC1CCN(CN)CC1,24.0,24.8,<1
CC(=O)OC1CCN(CO)CC1,C=C(O)OC1CCN(CO)CC1,23.8,24.5,<1
CC(=O)OC1CCN(N(C)C)CC1,C=C(O)OC1CCN(N(C)C)CC1,27.9,28.8,<1
CC(=O)OC1CCN(O)CC1,C=C(O)OC1CCN(O)CC1,26.4,27.1,<1
CC(=O)OC1CCNCC1,C=C(O)OC1CCNCC1,26.4,27.1,<1